Computed reaction thermochemistry (gas phase, 298.15 K, from a machine-learned potential, ±3 kJ/mol)

reaction	type	heat of reaction (kJ/mol)	Gibbs energy of reaction (kJ/mol)
CCN(C)C(=O)CC(C)=O + C (methane) = CC (ethane) + CC(=O)CC(=O)N(C)C	exchange of groups with methane	18.8	13.5
CCN(C)C(=O)CC(C)=O + CN (methylamine) = CCN(C)C(=O)CC(C)=NC + O (water)	imine formation with methylamine	-4.0	0.3
FCN=CCBr + N (ammonia) = NCC=NCF + Br (hydrogen bromide)	exchange of bromine for amino	14.1	16.3
FCN=CCBr + ClCl (chlorine) = FCN=CC(Cl)Br + Cl (hydrogen chloride)	chlorination of a saturated carbon	-105.9	-103.7
CN(C)C=COc1ccccc1 + ClCl (chlorine) = CN(C)C=COc1ccccc1Cl + Cl (hydrogen chloride)	chlorination of the aromatic ring	-114.6	-112.3
CN(C)C=COc1ccccc1 + ClCl (chlorine) = CN(C)C=COc1ccc(Cl)cc1 + Cl (hydrogen chloride)	chlorination of the aromatic ring	-122.0	-119.8